Calculated conformers of CS(=O)(=O)C[C@](N)(O)[C@@H]1CO1 (gas phase, atoms numbered as in the SMILES, hydrogens last, machine-learned potential, ±0.004 eV)

{"conformer": "1", "shape": "C1-S2-C5-C6 73°; S2-C5-C6-N7 66°; C5-C6-N7-H17 -174°; C5-C6-O8-H19 -83°; C5-C6-C9-C10 155°; hydrogen bond N7-H···O3 2.08 Å; hydrogen bond O8-H···O11 2.08 Å", "energy_above_the_lowest_ev": 0.000}
{"conformer": "2", "shape": "C1-S2-C5-C6 80°; S2-C5-C6-N7 175°; C5-C6-N7-H17 180°; C5-C6-O8-H19 -48°; C5-C6-C9-C10 154°; hydrogen bond O8-H···O3 1.91 Å", "energy_above_the_lowest_ev": 0.019}
{"conformer": "3", "shape": "C1-S2-C5-C6 -79°; S2-C5-C6-N7 61°; C5-C6-N7-H17 -167°; C5-C6-O8-H19 49°; C5-C6-C9-C10 12°; hydrogen bond O8-H···O4 1.90 Å", "energy_above_the_lowest_ev": 0.056}
{"conformer": "4", "shape": "C1-S2-C5-C6 169°; S2-C5-C6-N7 -70°; C5-C6-N7-H17 162°; C5-C6-O8-H19 94°; C5-C6-C9-C10 -90°; hydrogen bond N7-H···O3 2.14 Å", "energy_above_the_lowest_ev": 0.073}
{"conformer": "5", "shape": "C1-S2-C5-C6 73°; S2-C5-C6-N7 -63°; C5-C6-N7-H17 174°; C5-C6-O8-H19 -170°; C5-C6-C9-C10 -106°", "energy_above_the_lowest_ev": 0.083}